Calculated proton affinities (gas phase, 298.15 K, ±2 kJ/mol)

CN(C)c1cocc1N(C)C

ion formed	atom	proton affinity (kJ/mol)
CN(C)c1cocc1[NH+](C)C	N	942.1

C=CC(OC(C)=N)C(F)(F)F

ion formed	atom	proton affinity (kJ/mol)
C=CC(OC(C)=[NH2+])C(F)(F)F	N	916.4
C=CC([OH+]C(C)=N)C(F)(F)F	O	745.7

COc1csc([N+](=O)[O-])n1

ion formed	atom	proton affinity (kJ/mol)
COc1csc([N+](=O)[O-])[nH+]1	N	850.5
C[OH+]c1csc([N+](=O)[O-])n1	O	723.3